Isomers (calculated, gas phase, 298.15 K):

C7H13N (±0.8 kJ/mol):

isomer: enthalpy above the lowest of these (kJ/mol)
C=CC/N=C/CCC: 0
C=CC/N=C\CCC: 14

C6H11BrO2S (±0.8 kJ/mol):

CS(=O)(=O)[C@H]1CCC[C@@H]1Br: 0
CS(=O)(=O)[C@H]1CCC[C@H]1Br: 14

C7H10F3NO2 (±2 kJ/mol):

O=C(O)N1CCC(C(F)(F)F)CC1: 0
O=C(O)[C@H]1CCC[C@H](C(F)(F)F)N1: 40
O=C(NCC(F)(F)F)OCC1CC1: 135

C4H7NO3 (±1.5 kJ/mol):

O=C(O)C[N@]1C[C@@H]1O: 0
O=[N+]([O-])[C@H]1CCCO1: 191
O=[N+]([O-])[C@H]1C[C@@H]1CO: 264

C6H11NO2 (±1.7 kJ/mol):

O=C1CCCCN1CO: 0
CN1CC[C@H](O)CC1=O: 11
CO[C@H]1CCNC(=O)C1: 38
C[C@H]1CCN(O)C(=O)C1: 122

C13H22ClN5O2 (±1.3 kJ/mol):

CO[C@H]1CC[C@]2(Cl)[C@@H]1CNC[C@]2(CNc1ncn[nH]1)OC: 0
CO[C@H]1CC[C@]2(Cl)[C@H]1CNC[C@@]2(CNc1ncn[nH]1)OC: 4
CO[C@H]1CC[C@]2(Cl)[C@@H]1CNC[C@@]2(CNc1ncn[nH]1)OC: 6
CO[C@H]1CC[C@]2(Cl)[C@H]1CNC[C@]2(CNc1ncn[nH]1)OC: 9

C12H14O2S (±1 kJ/mol):

CS[C@H]1C(=O)OC[C@@H]1c1ccc(C)cc1: 0
CS[C@H]1C(=O)OC[C@H]1c1ccc(C)cc1: 7

C15H21NS (±1.1 kJ/mol):

c1ccc(CC[C@H]2NCCCC[C@@H]3S[C@H]23)cc1: 0
c1ccc(CC[C@H]2NCCCC[C@H]3S[C@@H]23)cc1: 12
c1ccc(CC[C@H]2NCCCC[C@H]3S[C@H]23)cc1: 12
c1ccc(CC[C@H]2NCCCC[C@@H]3S[C@@H]23)cc1: 20